Bond strengths, calculated (isolated molecules, 298.15 K, ±0.5 kcal/mol)

Cc1ccc(CCl)cc1:

bond: radicals formed, bond dissociation enthalpy (kcal/mol)
C-C: [CH3] + ClCc1cc[c]cc1, 103.6
C-C: Cc1cc[c]cc1 + [CH2]Cl, 101.1
C-Cl: [CH2]c1ccc(C)cc1 + [Cl], 71.6
C-H: [CH2]c1ccc(CCl)cc1 + [H], 89.3
C-H: Cc1[c]cc(CCl)cc1 + [H], 112.7
C-H: Cc1c[c]c(CCl)cc1 + [H], 113.0
C-H: Cc1ccc([CH]Cl)cc1 + [H], 86.3

Cc1ccc(CF)cc1:

C-C: [CH3] + FCc1cc[c]cc1, 103.1
C-C: Cc1cc[c]cc1 + [CH2]F, 103.5
C-F: [CH2]c1ccc(C)cc1 + [F], 98.8
C-H: [CH2]c1ccc(CF)cc1 + [H], 89.2
C-H: Cc1[c]cc(CF)cc1 + [H], 112.6
C-H: Cc1c[c]c(CF)cc1 + [H], 112.4
C-H: Cc1ccc([CH]F)cc1 + [H], 87.0

Cc1ccc(N=[N+]=[N-])cc1:

C-C: [CH3] + [N-]=[N+]=Nc1cc[c]cc1, 104.0
C-N: Cc1cc[c]cc1 + [N]=[N+]=[N-], 88.7
C-H: [CH2]c1ccc(N=[N+]=[N-])cc1 + [H], 88.8
C-H: Cc1[c]cc(N=[N+]=[N-])cc1 + [H], 112.7
C-H: Cc1c[c]c(N=[N+]=[N-])cc1 + [H], 113.6

ClCc1ccc(Cl)cc1:

C-Cl: [Cl] + [CH2]c1ccc(Cl)cc1, 71.1
C-C: [CH2]Cl + Clc1cc[c]cc1, 101.1
C-Cl: ClCc1cc[c]cc1 + [Cl], 96.9
C-H: Cl[CH]c1ccc(Cl)cc1 + [H], 86.1
C-H: ClCc1[c]cc(Cl)cc1 + [H], 113.3
C-H: ClCc1c[c]c(Cl)cc1 + [H], 114.7

FC(F)c1ccc(Cc2ccccc2)cc1:

C-F: [F] + F[CH]c1ccc(Cc2ccccc2)cc1, 107.9
C-C: F[CH]F + [c]1ccc(Cc2ccccc2)cc1, 106.4
C-C: FC(F)c1cc[c]cc1 + [CH2]c1ccccc1, 91.0
C-C: [CH2]c1ccc(C(F)F)cc1 + [c]1ccccc1, 90.7
C-H: F[C](F)c1ccc(Cc2ccccc2)cc1 + [H], 93.9
C-H: FC(F)c1[c]cc(Cc2ccccc2)cc1 + [H], 113.0
C-H: FC(F)c1c[c]c(Cc2ccccc2)cc1 + [H], 113.1
C-H: FC(F)c1ccc([CH]c2ccccc2)cc1 + [H], 83.2
C-H: FC(F)c1ccc(Cc2[c]cccc2)cc1 + [H], 112.6
C-H: FC(F)c1ccc(Cc2c[c]ccc2)cc1 + [H], 112.6
C-H: FC(F)c1ccc(Cc2cc[c]cc2)cc1 + [H], 113.0

Fc1ccc(-c2ccc(F)cc2)cc1:

C-F: [F] + Fc1ccc(-c2cc[c]cc2)cc1, 126.6
C-C: Fc1cc[c]cc1 + Fc1cc[c]cc1, 119.3
C-H: Fc1[c]cc(-c2ccc(F)cc2)cc1 + [H], 115.2
C-H: Fc1c[c]c(-c2ccc(F)cc2)cc1 + [H], 112.8

N#CCc1ccc(-c2ccc(F)cc2)cc1:

C-C: [C]#N + [CH2]c1ccc(-c2ccc(F)cc2)cc1, 106.3
C-C: [CH2]C#N + Fc1ccc(-c2cc[c]cc2)cc1, 95.0
C-C: N#CCc1cc[c]cc1 + Fc1cc[c]cc1, 118.5
C-F: N#CCc1ccc(-c2cc[c]cc2)cc1 + [F], 126.6
C-H: N#C[CH]c1ccc(-c2ccc(F)cc2)cc1 + [H], 81.0
C-H: N#CCc1[c]cc(-c2ccc(F)cc2)cc1 + [H], 112.1
C-H: N#CCc1c[c]c(-c2ccc(F)cc2)cc1 + [H], 112.8
C-H: N#CCc1ccc(-c2[c]cc(F)cc2)cc1 + [H], 112.9
C-H: N#CCc1ccc(-c2c[c]c(F)cc2)cc1 + [H], 115.2

N#CCc1ccc(C#N)cc1:

C-C: [C]#N + [CH2]c1ccc(C#N)cc1, 105.1
C-C: [CH2]C#N + N#Cc1cc[c]cc1, 94.1
C-C: N#CCc1cc[c]cc1 + [C]#N, 132.5
C-H: N#C[CH]c1ccc(C#N)cc1 + [H], 81.6
C-H: N#CCc1[c]cc(C#N)cc1 + [H], 113.8
C-H: N#CCc1c[c]c(C#N)cc1 + [H], 114.9